Relaxed molecules: computed positions (bohr); atoms in the order of the SMILES, hydrogens last

atom  x (bohr)  y (bohr)  z (bohr)
C1    -4.756    7.784     -1.029
C2    -5.081    5.220     0.118
O3    -6.910    4.478     1.238
O4    -2.978    3.798     -0.286
C5    -2.988    1.365     0.656
C6    -0.946    -0.087    0.350
C7    -0.848    -2.653    1.289
C8    1.144     -4.237    1.081
C9    3.547     -3.698    -0.095
C10   5.401     -5.435    -0.203
N11   7.697     -5.146    -1.430
H12   -3.132    8.717     -0.182
H13   -6.450    8.891     -0.718
H14   -4.387    7.595     -3.043
H15   -4.704    0.804     1.602
H16   0.666     0.701     -0.633
H17   -2.526    -3.338    2.237
H18   0.943     -6.115    1.873
H19   3.870     -1.854    -0.926
H20   5.106     -7.290    0.611
H21   9.136     -6.150    -0.703
H22   8.195     -3.351    -1.809

Bonds of each atom but hydrogen, with their lengths:
C1: C2 2.828, H12 2.056, H13 2.047, H14 2.056
C2: C1 2.828, O3 2.269, O4 2.571
O3: C2 2.269
O4: C2 2.571, C5 2.609
C5: O4 2.609, C6 2.524, H15 2.038
C6: C5 2.524, C7 2.734, H16 2.046
C7: C6 2.734, C8 2.554, H17 2.045
C8: C7 2.554, C9 2.729, H18 2.048
C9: C8 2.729, C10 2.543, H19 2.048
C10: C9 2.543, N11 2.619, H20 2.047
N11: C10 2.619, H21 1.899, H22 1.901

Double bonds: C2=O3, C5=C6, C7=C8, C9=C10

SMILES: CC(=O)O/C=C/C=C\C=C\N

---

atom  x (bohr)  y (bohr)  z (bohr)
C1    5.439     -0.068    -0.756
C2    4.177     2.067     -1.225
C3    1.411     2.421     -0.957
O4    0.494     4.472     -1.483
C5    -0.172    0.286     -0.063
C6    -2.661    0.584     0.188
C7    -4.424    -1.417    1.070
O8    -3.074    -3.663    1.599
H9    7.463     -0.156    -1.007
H10   4.514     -1.771    -0.117
H11   5.158     3.742     -1.867
H12   0.686     -1.507    0.388
H13   -3.488    2.401     -0.274
H14   -5.417    -0.733    2.754
H15   -5.853    -1.737    -0.395
H16   -4.256    -4.922    2.140

Bonds of each atom but hydrogen, with their lengths:
C1: C2 2.524, H9 2.041, H10 2.041
C2: C1 2.524, C3 2.801, H11 2.045
C3: C2 2.801, O4 2.307, C5 2.804
O4: C3 2.307
C5: C3 2.804, C6 2.519, H12 2.038
C6: C5 2.519, C7 2.809, H13 2.049
C7: C6 2.809, O8 2.673, H14 2.071, H15 2.071
O8: C7 2.673, H16 1.810

Double bonds: C1=C2, C3=O4, C5=C6

SMILES: C=CC(=O)/C=C/CO

---

atom  x (bohr)  y (bohr)  z (bohr)
C1    0.815     -6.395    0.327
S2    -1.355    -6.183    -2.190
O3    -0.777    -8.090    -4.015
O4    -3.865    -6.054    -1.125
C5    -0.767    -3.160    -3.554
C6    -1.164    -1.028    -1.732
O7    -3.493    -0.861    -0.672
C8    0.683     0.653     -1.270
C9    0.662     2.862     0.388
C10   2.915     4.234     0.627
C11   3.066     6.347     2.172
C12   0.953     7.141     3.515
C13   -1.300    5.808     3.288
C14   -1.458    3.689     1.746
H15   0.508     -4.830    1.620
H16   0.423     -8.191    1.245
H17   2.723     -6.379    -0.434
H18   -2.122    -3.097    -5.113
H19   1.142     -3.170    -4.313
H20   -4.297    -2.506    -0.759
H21   2.430     0.334     -2.286
H22   4.565     3.624     -0.419
H23   4.828     7.368     2.325
H24   1.058     8.788     4.720
H25   -2.953    6.419     4.322
H26   -3.217    2.678     1.585

Bonds of each atom but hydrogen, with their lengths:
C1: S2 3.330, H15 2.053, H16 2.055, H17 2.054
S2: C1 3.330, O3 2.702, O4 2.730, C5 3.368
O3: S2 2.702
O4: S2 2.730
C5: S2 3.368, C6 2.832, H18 2.067, H19 2.054
C6: C5 2.832, O7 2.564, C8 2.540
O7: C6 2.564, H20 1.833
C8: C6 2.540, C9 2.762, H21 2.046
C9: C8 2.762, C10 2.649, C14 2.650
C10: C9 2.649, C11 2.622, H22 2.047
C11: C10 2.622, C12 2.627, H23 2.042
C12: C11 2.627, C13 2.628, H24 2.043
C13: C12 2.628, C14 2.625, H25 2.043
C14: C9 2.650, C13 2.625, H26 2.035

Double bonds: S2=O3, S2=O4, C6=C8
Aromatic bonds: C9:C10, C9:C14, C10:C11, C11:C12, C12:C13, C13:C14

SMILES: CS(=O)(=O)C/C(O)=C/c1ccccc1

---

atom  x (bohr)  y (bohr)  z (bohr)
O1    -1.947    -2.413    -2.567
C2    -2.023    -0.185    -3.056
C3    -0.319    1.765     -1.887
O4    1.625     0.691     -0.419
P5    0.896     -0.531    2.244
O6    -1.387    0.599     3.294
O7    3.371     -0.221    3.852
O8    0.963     -3.447    1.774
H9    -3.415    0.562     -4.414
H10   -1.503    3.030     -0.758
H11   0.566     2.863     -3.389
H12   3.190     1.121     5.061
H13   -0.016    -3.833    0.272

Bonds of each atom but hydrogen, with their lengths:
O1: C2 2.282
C2: O1 2.282, C3 2.841, H9 2.083
C3: C2 2.841, O4 2.662, H10 2.068, H11 2.060
O4: C3 2.662, P5 3.019
P5: O4 3.019, O6 2.755, O7 2.968, O8 2.954
O6: P5 2.755
O7: P5 2.968, H12 1.815
O8: P5 2.954, H13 1.834

Double bonds: O1=C2, P5=O6

SMILES: O=CCOP(=O)(O)O